Bond dissociation enthalpy by substituent (calculated, gas phase, 298.15 K, from a machine-learned potential, ±1.9 kJ/mol):

| substituent | molecule | product | bond dissociation enthalpy (kJ/mol) |
| --- | --- | --- | --- |
| cyclopropyl | CN(C=O)CC1CC1 | [CH2]N(C=O)CC1CC1 + [H] | 390 |
| 2-hydroxyethyl | CN(C=O)CCCO | [CH2]N(C=O)CCCO + [H] | 392 |
| propargyl | C#CCCN(C)C=O | C#CCCN([CH2])C=O + [H] | 393 |
| 4-aminophenyl | CN(C=O)Cc1ccc(N)cc1 | [CH2]N(C=O)Cc1ccc(N)cc1 + [H] | 393 |
| dimethylamino | CN(C)CN(C)C=O | [CH2]N(C=O)CN(C)C + [H] | 394 |
| 4-fluorophenyl | CN(C=O)Cc1ccc(F)cc1 | [CH2]N(C=O)Cc1ccc(F)cc1 + [H] | 394 |
| hydroxy | CN(C=O)CO | [CH2]N(C=O)CO + [H] | 394 |
| 4-chlorophenyl | CN(C=O)Cc1ccc(Cl)cc1 | [CH2]N(C=O)Cc1ccc(Cl)cc1 + [H] | 394 |
| oxiranyl | CN(C=O)CC1CO1 | [CH2]N(C=O)CC1CO1 + [H] | 394 |
| 4-cyanophenyl | CN(C=O)Cc1ccc(C#N)cc1 | [CH2]N(C=O)Cc1ccc(C#N)cc1 + [H] | 394 |
| trifluoromethyl | CN(C=O)CC(F)(F)F | [CH2]N(C=O)CC(F)(F)F + [H] | 396 |
| methoxycarbonyl | COC(=O)CN(C)C=O | [CH2]N(C=O)CC(=O)OC + [H] | 397 |

| substituent | molecule | product | bond dissociation enthalpy (kJ/mol) |
| --- | --- | --- | --- |
| ethyl | CCCOCNC(C)=O | CCC[O] + [CH2]NC(C)=O | 340 |
| methoxy | COCOCNC(C)=O | COC[O] + [CH2]NC(C)=O | 342 |
| propargyl | C#CCCOCNC(C)=O | C#CCC[O] + [CH2]NC(C)=O | 346 |
| acetyl | CC(=O)COCNC(C)=O | CC(=O)C[O] + [CH2]NC(C)=O | 347 |
| amino | CC(=O)NCOCN | [CH2]NC(C)=O + NC[O] | 347 |
| vinyl | C=CCOCNC(C)=O | C=CC[O] + [CH2]NC(C)=O | 350 |
| trifluoromethyl | CC(=O)NCOCC(F)(F)F | [CH2]NC(C)=O + [O]CC(F)(F)F | 352 |
| carbamoyl | CC(=O)NCOCC(N)=O | [CH2]NC(C)=O + NC(=O)C[O] | 352 |
| oxiranyl | CC(=O)NCOCC1CO1 | [CH2]NC(C)=O + [O]CC1CO1 | 354 |
| hydroxy | CC(=O)NCOCO | [CH2]NC(C)=O + [O]CO | 355 |
| carboxy | CC(=O)NCOCC(=O)O | [CH2]NC(C)=O + [O]CC(=O)O | 358 |
| nitro | CC(=O)NCOC[N+](=O)[O-] | [CH2]NC(C)=O + [O]C[N+](=O)[O-] | 358 |

| substituent | molecule | product | bond dissociation enthalpy (kJ/mol) |
| --- | --- | --- | --- |
| ethynyl | C#CC1CCN(N)CC1 | C#C[C]1CCN(N)CC1 + [H] | 366 |
| acetyl | CC(=O)C1CCN(N)CC1 | CC(=O)[C]1CCN(N)CC1 + [H] | 372 |
| amino | NC1CCN(N)CC1 | N[C]1CCN(N)CC1 + [H] | 382 |
| methylthio | CSC1CCN(N)CC1 | CS[C]1CCN(N)CC1 + [H] | 387 |
| hydroxy | NN1CCC(O)CC1 | NN1CC[C](O)CC1 + [H] | 395 |
| methoxy | COC1CCN(N)CC1 | CO[C]1CCN(N)CC1 + [H] | 398 |
| acetamido | CC(=O)NC1CCN(N)CC1 | CC(=O)N[C]1CCN(N)CC1 + [H] | 398 |
| methyl | CC1CCN(N)CC1 | C[C]1CCN(N)CC1 + [H] | 408 |
| cyclopropyl | NN1CCC(C2CC2)CC1 | NN1CC[C](C2CC2)CC1 + [H] | 409 |
| ethyl | CCC1CCN(N)CC1 | CC[C]1CCN(N)CC1 + [H] | 409 |
| aminomethyl | NCC1CCN(N)CC1 | NC[C]1CCN(N)CC1 + [H] | 411 |
| acetoxy | CC(=O)OC1CCN(N)CC1 | CC(=O)O[C]1CCN(N)CC1 + [H] | 417 |